**Heats of reaction (calculated, gas phase, 298.15 K, machine-learned potential, ±0.8 kcal/mol)**

| reaction | reaction enthalpy (kcal/mol) | ΔG (kcal/mol) |
| --- | --- | --- |
| O=C(CC1CC1)Nc1cccc([N+](=O)[O-])c1 + methane (C) ⇌ ethylcyclopropane (CCC1CC1) + O=CNc1cccc([N+](=O)[O-])c1 | 10.1 | 7.6 |
| O=C(CC1CC1)Nc1cccc([N+](=O)[O-])c1 + nitric acid (O[N+](=O)[O-]) ⇌ O=C(CC1CC1)Nc1cc([N+](=O)[O-])cc([N+](=O)[O-])c1 + water (O) | -27.1 | -25.5 |
| C#CCOC(=O)NCC(F)(F)F + water (O) ⇌ hydroxymethylacetylene (C#CCO) + O=C(O)NCC(F)(F)F | 2.5 | 0.7 |
| C#CCOC(=O)NCC(F)(F)F + methane (C) ⇌ C#CCOC(=O)NC + CC(F)(F)F | 0.6 | -2.0 |